Enthalpies of isomers (calculated, isolated molecules, 298.15 K)

C6H11NO2 (±0.008 eV):

isomer           enthalpy above the lowest of these (eV)
NCC/C=C/C(=O)CO  0.000
NCC/C=C\C(=O)CO  0.069

C19H26FNO3 (±0.04 eV):

isomer                                                         enthalpy above the lowest of these (eV)
O=C(O)[C@@H]1CCNC[C@@H]2CC[C@](O)([C@@H](F)Cc3ccccc3)[C@H]2C1  0.000
CO[C@@H]1C[C@H](CC(=O)c2cnc(F)cc2CCO)[C@@H](CC2CC2)C1          1.892

C5H8OS (±0.014 eV):

isomer              enthalpy above the lowest of these (eV)
CC(=O)/C=C/CS       0.000
CC(=O)C/C=C\S       0.026
CSC/C=C/C=O         0.285
C[C@@H](C=O)/C=C\S  0.290
CS/C=C\CC=O         0.405
C=C[C@@H](C=O)SC    0.475
C=C/C=C/[C@@H](O)S  0.612
C=C[C@@H](O)/C=C\S  0.841
C=COC/C=C\S         1.111
C=CO[C@@H](S)C=C    1.123
C=CCO/C=C\S         1.148
CS/C=C\[C@@H]1CO1   1.372

C2H6N2O2S (±0.014 eV):

isomer             enthalpy above the lowest of these (eV)
O=C(NS)NCO         0.000
CSN(N)C(=O)O       0.846
NN[C@@H](S)C(=O)O  0.878
O=[N+]([O-])CNCS   3.152

C7H13NO2 (±0.02 eV):

isomer                       enthalpy above the lowest of these (eV)
CC(=O)N1CCC(O)CC1            0.000
C[C@@H]1C[C@@H](N(C)C)OC1=O  0.286
CCC/C=N/COC(C)=O             0.547
C[C@@H](NC1CCC1)C(=O)O       0.707
O[C@@]12CCO[C@@H]1CCNC2      0.834

C15H24N6 (±0.013 eV):

isomer                                          enthalpy above the lowest of these (eV)
Cc1c[nH]c2c(C)c([C@@H](N)NC[C@@H]3CCCNC3)nnc12  0.000
Cc1c[nH]c2c(C)c([C@@H](N)NC[C@H]3CCCNC3)nnc12   0.049